## Geometry of CN[C@@H]1[C@@H](F)[C@@H]1S(=O)(=O)COC, C6H12FNO3S (calculated, isolated molecules, Å, at the energy minimum)

Rotational constants (GHz): 1.202, 0.544, 0.487

24
CN[C@@H]1[C@@H](F)[C@@H]1S(=O)(=O)COC C6H12FNO3S
H 3.6644 0.6585 1.1404
C 1.8752 -0.9435 -0.8270
C 0.3966 -0.9139 -0.5536
O -1.2294 -0.1439 -2.4224
N 1.5212 0.6551 1.1517
H -2.3072 1.6008 -0.3443
F 2.4158 -2.1629 -1.0943
C 1.4001 -0.6366 0.5511
H -4.3035 0.4198 -0.4298
O -2.5379 -0.3626 0.3206
H 2.8752 1.8208 2.2253
H -4.2541 -1.3285 -0.1162
H 1.4778 -1.4533 1.2585
C -1.7439 0.7350 0.0189
H 2.8889 0.1068 2.6321
H 2.2988 -0.1478 -1.4244
H -1.1527 1.0032 0.8945
H -0.1256 -1.8585 -0.5200
C 2.8128 0.8179 1.8108
H 1.3989 1.3699 0.4444
O 0.2944 1.5345 -1.3966
H -3.4229 -0.6600 -1.5426
C -3.6947 -0.4838 -0.5040
S -0.5485 0.3727 -1.2730